Geometry (calculated, isolated molecules, Å, at the energy minimum)

COCOC(=O)[C@@H](O)C(C)C, C7H14O4:

Rotational constants (GHz): 1.699, 0.718, 0.591

25
COCOC(=O)[C@@H](O)C(C)C
H 1.58 1.62 0.68
H -2.08 0.87 1.27
H -0.40 1.69 3.08
H -0.62 2.88 -0.12
H 0.65 0.18 -3.26
O -0.35 1.64 -1.73
C -0.04 -2.62 -1.75
H -0.92 -3.24 -1.89
C 0.19 0.80 2.88
H -1.78 -0.77 1.83
H 0.64 -0.51 1.25
C 0.85 -0.61 -2.54
O -0.18 2.67 0.71
H -0.13 0.01 3.56
C 0.35 1.06 -0.95
H -1.57 -0.37 0.12
H 0.84 -3.15 -2.09
H 1.77 -1.15 -2.76
C 0.01 0.36 1.43
H 1.23 1.03 3.10
C -1.44 -0.00 1.14
C 0.51 1.47 0.50
O -0.25 -1.44 -2.53
O 1.08 -0.04 -1.24
H 0.07 -2.37 -0.69

C=CN1CC[C@@H](O)C1, C6H11NO:

Rotational constants (GHz): 4.361, 1.418, 1.254

19
C=CN1CC[C@@H](O)C1
H -1.74 1.34 1.17
C -0.30 -0.27 1.02
N 0.30 -0.38 -0.30
C 0.45 -1.63 -0.88
C -0.66 1.22 1.15
O 1.25 2.28 0.05
H 1.78 1.48 0.15
H 0.04 -2.88 0.79
H -0.64 2.75 -0.43
H 0.73 -1.60 -1.92
H -0.24 1.69 2.03
H 0.41 -0.61 1.78
H -1.19 -0.91 1.10
H -1.21 0.58 -1.45
H 0.46 0.88 -1.99
C -0.09 1.87 -0.12
C -0.18 0.73 -1.12
C 0.31 -2.81 -0.25
H 0.51 -3.72 -0.79

NC(=O)C(O)(O)CBr, C3H6BrNO3:

Rotational constants (GHz): 3.170, 0.708, 0.681

14
NC(=O)C(O)(O)CBr
Br 1.98 1.72 1.55
C -0.53 -0.76 -0.78
O 0.88 -1.24 1.07
O -0.09 -1.75 -1.33
H -0.38 0.72 2.05
H 0.87 -1.97 0.44
H -2.14 -0.43 -1.96
H -2.03 0.58 -0.55
H 1.92 0.48 -0.60
C 0.18 -0.21 0.47
H 0.61 1.69 -0.50
N -1.59 -0.05 -1.20
C 1.13 0.90 0.02
O -0.82 0.30 1.31

COc1cccc(C(=O)O[C@@H](OC)[C@@H](CB(O)O)c2nn[nH]n2)c1, C13H17BN4O6:

Rotational constants (GHz): 0.315, 0.145, 0.137

41
COc1cccc(C(=O)O[C@@H](OC)[C@@H](CB(O)O)c2nn[nH]n2)c1
O 1.18 1.83 3.98
B 0.82 0.52 4.06
C 0.45 0.94 -4.11
N -2.34 3.19 1.55
O -1.63 -2.18 1.67
N -2.63 2.00 2.02
C 1.94 -0.52 -2.91
C -0.46 0.90 -3.07
C -0.17 0.14 -1.94
C -1.20 0.01 2.45
N -0.46 2.29 1.65
H 2.34 0.28 -4.87
C -2.23 -3.05 0.73
H -3.04 3.90 1.38
H -1.39 1.45 -3.11
C -1.43 1.44 2.07
H 1.26 -1.16 -0.98
C -1.16 0.11 -0.84
O 3.07 -1.24 -2.74
H 0.23 1.53 -5.00
O -2.19 0.74 -0.85
H 0.31 -1.36 3.05
H 0.88 -0.11 1.96
H 1.31 0.48 5.93
H 4.85 -1.82 -3.46
H -2.68 -0.56 0.96
C 1.65 0.23 -4.05
H -3.27 -2.76 0.55
C 1.02 -0.57 -1.86
H 3.61 -1.60 -4.71
H -1.68 -3.06 -0.21
O 0.95 -0.11 5.26
N -1.06 3.41 1.32
C 0.25 -0.30 2.83
H 4.37 -0.18 -3.96
H 1.00 2.20 3.11
O -0.78 -0.70 0.17
H -1.87 -0.22 3.28
C -1.68 -0.86 1.29
H -2.21 -4.04 1.17
C 4.02 -1.20 -3.78

COc1cccc(C(=O)O[C@@H](OC)[C@H](CB(O)O)c2nn[nH]n2)c1, C13H17BN4O6:

Rotational constants (GHz): 0.364, 0.163, 0.129

41
COc1cccc(C(=O)O[C@@H](OC)[C@H](CB(O)O)c2nn[nH]n2)c1
C -0.33 -3.70 -0.05
N 0.66 -0.17 3.03
C 1.25 -4.26 -1.78
N 1.69 -0.20 2.22
H -0.39 4.07 -0.14
H -0.49 1.26 -3.68
H -1.09 2.35 2.97
O -0.73 2.36 -1.93
H 1.08 3.61 0.69
C 0.78 -0.54 -1.78
H 0.70 2.55 -3.42
H 2.50 -0.76 2.41
C 0.61 -1.98 -1.43
C -1.87 -3.23 1.69
H -1.21 -2.52 2.19
H -2.56 -2.70 1.05
N -0.21 0.63 2.45
C -0.24 -2.36 -0.39
C 0.41 -4.66 -0.75
O -1.12 -4.18 0.95
N 1.58 0.54 1.13
O -0.18 0.22 -1.21
H -0.96 5.67 2.99
O -1.15 3.31 3.04
H -1.39 1.81 0.43
C -0.31 1.99 0.35
C 1.37 -2.91 -2.12
H -0.81 -1.61 0.13
H 1.13 1.80 -1.28
C 0.07 1.63 -1.08
H 2.03 -2.58 -2.91
B -0.61 4.03 2.02
O 1.66 -0.10 -2.47
C -0.35 2.27 -3.29
C 0.36 1.05 1.30
O -0.60 5.39 2.15
H -2.42 -3.80 2.43
C -0.01 3.45 0.68
H 0.31 -5.70 -0.47
H -0.98 2.96 -3.83
H 1.82 -5.00 -2.32